Reaction thermochemistry, computed (gas phase, 298.15 K, machine-learned potential, ±4 kJ/mol):

reaction	ΔH (kJ/mol)	ΔG (kJ/mol)	log10 K
CCCC(=O)NCc1ccc(C(F)(F)F)cc1 + methane (C) = ethane (CC) + CCC(=O)NCc1ccc(C(F)(F)F)cc1	14.4	8.1	-1.4
CCCC(=O)NCc1ccc(C(F)(F)F)cc1 + chlorine (ClCl) = CCCC(=O)NC(Cl)c1ccc(C(F)(F)F)cc1 + hydrogen chloride (Cl)	-118.1	-116.5	20.4
CCCC(=O)NCc1ccc(C(F)(F)F)cc1 + water (O) = CCCC(=O)O + NCc1ccc(C(F)(F)F)cc1	26.4	15.6	-2.7
CCCC(=O)NCc1ccc(C(F)(F)F)cc1 + chlorine (ClCl) = CCCC(=O)NCc1ccc(C(F)(F)F)c(Cl)c1 + hydrogen chloride (Cl)	-109.3	-105.9	18.6